Tautomeric equilibria, computed (gas phase, 298.15 K, ±0.4 kcal/mol)

tautomer A	tautomer B	ΔH (A to B) (kcal/mol)	ΔG (A to B) (kcal/mol)	B at equilibrium (%)
N=C(O)c1ccc(C(F)(F)F)o1	NC(=O)c1ccc(C(F)(F)F)o1	-12.0	-12.6	>99
N=C(O)c1ccc(N)o1	NC(=O)c1ccc(N)o1	-11.5	-12.0	>99
N=C1C=CC(C(N)=O)O1	NC(=O)c1ccc(N)o1	-3.7	-4.2	>99
N=C1C=CC(=C(N)O)O1	NC(=O)c1ccc(N)o1	-22.1	-22.6	>99
N=C1CC=C(C(=N)O)O1	NC(=O)c1ccc(N)o1	-16.9	-17.6	>99
N=C(O)C1C=CC(=N[N+](=O)[O-])O1	NC(=O)c1ccc(N[N+](=O)[O-])o1	-17.2	-17.7	>99
NC(=O)C1C=CC(=N[N+](=O)[O-])O1	NC(=O)c1ccc(N[N+](=O)[O-])o1	-3.1	-3.6	>99
N=C(O)c1ccc(N[N+](=O)[O-])o1	NC(=O)c1ccc(N[N+](=O)[O-])o1	-12.6	-13.1	>99
NC(O)=C1C=CC(=N[N+](=O)[O-])O1	NC(=O)c1ccc(N[N+](=O)[O-])o1	-20.6	-20.7	>99
NC(O)=C1C=CC(=O)O1	NC(=O)c1ccc(O)o1	-5.5	-6.9	>99
N=C(O)C1=CCC(=O)O1	NC(=O)c1ccc(O)o1	-2.2	-3.7	>99
NC(=O)C1=CCC(=O)O1	NC(=O)c1ccc(O)o1	9.8	8.7	<1
NC(=O)C1C=CC(=O)O1	NC(=O)c1ccc(O)o1	11.2	9.9	<1
N=C(O)c1ccc([N+](=O)[O-])o1	NC(=O)c1ccc([N+](=O)[O-])o1	-12.3	-12.8	>99
NCC1=CCC(=S)O1	NCc1ccc(S)o1	-3.7	-4.3	>99
N=C1CC=C(Br)O1	Nc1ccc(Br)o1	-2.7	-3.0	>99
N=C1CC=C(ON=O)O1	Nc1ccc(ON=O)o1	-2.5	-2.7	>99